**Tautomers, calculated (isolated molecules, 298.15 K, from a machine-learned potential, ±0.5 kcal/mol)**

| tautomer A | tautomer B | ΔH (A to B) (kcal/mol) | ΔG (A to B) (kcal/mol) | B at equilibrium (%) |
| --- | --- | --- | --- | --- |
| CSC1CCC(=O)C(C2CC2)C1 | CSC1CC=C(O)C(C2CC2)C1 | 9.5 | 9.7 | <1 |
| CSC1CCC(=O)C(C2CC2)C1 | CSC1CCC(O)=C(C2CC2)C1 | 6.9 | 7.2 | <1 |
| CC(=O)NCNS(=O)(=O)COC(C)=O | C=C(O)OCS(=O)(=O)NCNC(C)=O | 26.4 | 26.7 | <1 |
| CC(=O)NCNS(=O)(=O)COC(C)=O | C=C(O)NCNS(=O)(=O)COC(C)=O | 25.8 | 26.8 | <1 |
| CC(=O)NCNS(=O)(=O)COC(C)=O | C=C(O)OCS(=O)(=O)NCN=C(C)O | 42.6 | 43.1 | <1 |
| CC(=O)NCNS(=O)(=O)COC(C)=O | C=C(O)NCNS(=O)(=O)COC(=C)O | 50.8 | 52.1 | <1 |
| CC(C)(C)CNC(=O)OCCO | CC(C)(C)CN=C(O)OCCO | 18.7 | 18.9 | <1 |
| NC(=O)CC(Br)C1CCC1 | NC(O)=CC(Br)C1CCC1 | 20.0 | 20.1 | <1 |
| NC(=O)CC(Br)C1CCC1 | N=C(O)CC(Br)C1CCC1 | 12.9 | 13.5 | <1 |
| CC(C)(C)c1cccc(CC=O)c1 | CC(C)(C)c1cccc(C=CO)c1 | 5.3 | 5.9 | <1 |
| FCc1nc[nH]n1 | FCc1ncn[nH]1 | -0.9 | -1.0 | 84 |
| FCc1nc[nH]n1 | FCc1nnc[nH]1 | 5.1 | 5.0 | <1 |
| CC(=O)OC(=S)CCC#N | C=C(O)OC(S)=CCC#N | 29.4 | 28.9 | <1 |
| CC(=O)OC(=S)CCC#N | C=C(O)OC(=S)CCC#N | 18.6 | 19.3 | <1 |
| CC(=O)OC(=S)CCC#N | CC(=O)OC(S)=CCC#N | 4.6 | 3.6 | <1 |
| N#CN1CCC(C(=O)O)C1 | N#CN1CCC(=C(O)O)C1 | 24.1 | 23.3 | <1 |
| Nc1cccc(C(=O)NCO)c1 | Nc1cccc(C(O)=NCO)c1 | 13.6 | 13.7 | <1 |
| C=CC(CC(C=C)[Si](C)(C)C)OC(C)=O | C=CC(CC(C=C)[Si](C)(C)C)OC(=C)O | 27.5 | 28.8 | <1 |
| CC(=O)N=CC=O | C=C(O)N=CC=O | 12.6 | 13.7 | <1 |